Enthalpies of isomers of C4H7NO4S, computed (isolated molecules, 298.15 K, machine-learned potential, ±0.5 kcal/mol):

isomer: enthalpy above the lowest of these (kcal/mol)
NC(=O)[C@@H](O)C(=O)OCS: 0.0
CS(=O)(=O)[N@@]1C[C@@H]1C(=O)O: 33.4
C[S@@](=O)C[C@H](C=O)[N+](=O)[O-]: 101.6